## Geometry and vibrations, calculated (gas phase, Å, at the energy minimum)

### CC(=O)N[C@H]1O[C@H]1Oc1ccccc1, C10H11NO3

Harmonic vibrations (cm^-1): 27, 38, 44, 56, 88, 107, 162, 209, 256, 346, 384, 419, 462, 500, 515, 530, 602, 606, 632, 636, 654, 703, 766, 787, 837, 840, 893, 914, 982, 984, 1001, 1006, 1018, 1046, 1059, 1067, 1102, 1132, 1168, 1174, 1195, 1214, 1255, 1269, 1313, 1326, 1360, 1366, 1405, 1456, 1482, 1494, 1498, 1534, 1578, 1642, 1652, 1770, 3058, 3136, 3146, 3164, 3187, 3194, 3205, 3212, 3216, 3218, 3643
Zero-point energy: 520 kJ/mol
Entropy at 298.15 K (vibrations below 60 cm^-1 counted as 60): 482.0 J/(mol K)
Rotational constants (GHz): 2.044, 0.294, 0.270

25
CC(=O)N[C@H]1O[C@H]1Oc1ccccc1 C10H11NO3
H -0.63 -2.40 1.55
H 2.53 1.77 -0.94
H 2.75 -0.95 -4.65
O 0.44 1.87 -0.49
C 2.16 0.32 -3.06
C 1.86 -0.77 -4.06
C -1.40 0.89 1.84
C -2.47 0.78 2.72
H 0.90 -0.59 -1.68
H -2.55 -2.58 3.12
O 2.88 1.26 -3.31
C 0.98 0.94 0.42
C -2.23 -1.61 2.76
C -1.16 -1.52 1.89
H 1.52 -1.69 -3.59
H -3.72 -0.53 3.87
N 1.54 0.17 -1.84
C -2.89 -0.46 3.19
H 1.32 1.35 1.36
H -1.10 1.85 1.45
H 1.08 -0.41 -4.73
H -2.98 1.68 3.04
O 0.31 -0.27 0.55
C -0.75 -0.27 1.43
C 1.65 1.15 -0.84

### C[Si](C)(C)CC[C@H](Br)CN, C7H18BrNSi

Harmonic vibrations (cm^-1): 20, 40, 70, 97, 117, 147, 160, 161, 167, 176, 189, 202, 224, 238, 280, 291, 328, 402, 502, 554, 616, 651, 675, 699, 704, 718, 770, 778, 847, 861, 870, 884, 887, 945, 1017, 1060, 1072, 1122, 1142, 1165, 1209, 1270, 1288, 1289, 1296, 1302, 1334, 1383, 1396, 1403, 1455, 1459, 1460, 1462, 1472, 1473, 1476, 1479, 1488, 1669, 3008, 3013, 3025, 3026, 3026, 3031, 3053, 3069, 3075, 3093, 3107, 3107, 3109, 3110, 3110, 3111, 3498, 3583
Zero-point energy: 634 kJ/mol
Entropy at 298.15 K (vibrations below 60 cm^-1 counted as 60): 524.5 J/(mol K)
Rotational constants (GHz): 1.339, 0.331, 0.293

28
C[Si](C)(C)CC[C@H](Br)CN C7H18BrNSi
C 2.44 0.01 -1.52
H -0.36 -2.35 2.74
N -1.95 -1.78 3.95
H -1.34 0.04 -2.85
C -0.27 -0.48 0.72
H -0.15 2.91 -2.50
C -1.27 -1.76 2.66
H -1.80 0.25 2.06
C -0.92 -0.39 2.09
Si 0.73 0.75 -1.67
H 0.67 -1.02 0.82
C 0.84 2.46 -2.41
H -1.01 1.39 -0.06
H 2.41 -1.00 -1.12
H 3.07 0.61 -0.86
H 0.58 1.50 0.66
H 1.45 3.12 -1.78
H -0.37 -1.37 -2.40
H 0.09 -0.39 -3.78
C -0.32 -0.34 -2.77
C -0.05 0.87 0.03
H 1.30 2.44 -3.40
Br 0.29 0.53 3.34
H -1.37 -1.32 4.64
H 2.94 -0.04 -2.50
H -2.82 -1.27 3.90
H -0.93 -1.10 0.10
H -1.91 -2.25 1.93